Distorted molecules, calculated forces (eV/Å, ±0.009) and positions (Å). Atoms in the order of the SMILES, hydrogens last

# C#C/C=C\C=C/OC

Energy above the relaxed shape: 8.55 eV

atom Fx Fy Fz x y z
C1 20.37 -9.54 -5.64 2.40 -0.86 -3.19
C2 -18.85 9.79 6.48 1.49 -0.40 -2.87
C3 0.27 -1.40 5.40 0.25 0.32 -2.50
C4 -1.13 0.44 -5.61 -0.20 0.42 -1.02
C5 1.96 2.21 -15.28 0.43 -0.22 0.18
C6 -7.88 2.49 11.72 -0.05 -0.13 1.24
O7 2.58 -2.69 4.24 -1.31 0.64 1.40
C8 -16.23 4.53 -11.85 -1.58 0.32 3.20
H9 -2.57 0.68 -0.20 3.48 -1.24 -3.28
H10 -0.43 0.49 0.54 -0.33 0.59 -3.37
H11 1.81 -0.70 0.07 -1.24 0.91 -0.94
H12 4.17 -2.45 -0.22 1.26 -0.57 -0.23
H13 -0.04 -0.29 1.78 0.42 -0.62 2.04
H14 3.59 -0.32 1.49 -2.69 0.85 3.07
H15 13.96 4.11 7.37 -0.82 0.47 3.56
H16 -1.61 -7.35 -0.29 -1.87 -0.58 3.15

Bond to hydrogen, length, relaxed length, force on H away from its neighbour:
C1–H9 1.15 1.05 -2.63
C3–H10 1.08 1.08 -0.08
C4–H11 1.15 1.08 -1.93
C5–H12 0.99 1.08 4.45
C6–H13 1.05 1.08 1.47
C8–H14 1.24 1.08 -3.52
C8–H15 0.85 1.09 16.25
C8–H16 0.95 1.10 7.49

# CS(=O)(=O)COC(=N)CC(N)=O

Energy above the relaxed shape: 0.24 eV

atom Fx Fy Fz x y z
C1 0.03 -0.02 0.00 -2.02 -1.46 -1.51
S2 -0.06 -0.04 -0.03 -0.27 -1.61 -1.48
O3 0.01 0.00 0.01 0.08 -2.84 -2.13
O4 0.03 0.03 0.00 0.31 -0.37 -1.91
C5 -0.06 -0.04 -0.05 0.19 -1.83 0.27
O6 -0.55 0.17 0.05 0.83 -0.70 0.81
C7 -1.83 0.70 0.21 0.03 0.31 1.23
N8 3.95 -4.67 -1.96 -1.26 0.30 1.15
C9 0.16 -0.08 -0.01 0.86 1.44 1.76
C10 0.00 0.01 0.04 1.44 2.41 0.73
N11 0.00 -0.01 0.01 1.45 2.02 -0.56
O12 0.00 0.01 -0.02 1.88 3.48 1.11
H13 -0.01 0.03 0.03 -2.31 -0.61 -0.90
H14 0.01 0.00 0.01 -2.27 -1.31 -2.56
H15 0.00 0.00 0.00 -2.46 -2.39 -1.15
H16 -0.01 -0.01 0.01 0.92 -2.63 0.25
H17 0.00 0.01 0.01 -0.71 -2.11 0.83
H18 -1.68 3.87 1.71 -1.67 1.06 1.49
H19 0.00 0.03 0.00 1.70 1.04 2.31
H20 -0.01 0.00 0.00 0.26 2.05 2.44
H21 0.00 0.01 0.00 1.11 1.13 -0.89
H22 0.01 0.01 -0.02 1.85 2.66 -1.22

Bond to hydrogen, length, relaxed length, force on H away from its neighbour:
C1–H13 1.09 1.09 0.04
C1–H14 1.09 1.09 -0.01
C1–H15 1.09 1.09 0.00
C5–H16 1.08 1.08 0.00
C5–H17 1.10 1.10 0.00
N8–H18 0.93 1.01 4.54
C9–H19 1.08 1.08 -0.01
C9–H20 1.09 1.09 0.01
N11–H21 1.01 1.01 -0.01
N11–H22 1.00 1.00 0.02

# OB(O)c1cccc(-c2ccco2)c1

Energy above the relaxed shape: 3.42 eV

atom Fx Fy Fz x y z
O1 -4.21 -3.09 -1.60 2.55 2.09 1.51
B2 2.05 -0.49 2.69 1.76 1.27 2.30
O3 2.61 3.72 -0.43 1.98 1.03 3.71
C4 -1.99 0.61 -4.83 0.74 0.29 1.78
C5 1.37 -1.19 5.65 -0.17 -0.48 2.43
C6 -1.23 -0.69 1.02 -1.10 -1.33 1.86
C7 -2.75 -1.43 -2.29 -1.23 -1.29 0.50
C8 -0.64 -1.07 7.43 -0.44 -0.46 -0.37
C9 -0.57 0.29 -8.00 -0.75 -0.32 -1.66
C10 -4.91 -5.28 0.91 -0.13 0.45 -2.67
C11 4.09 6.08 -6.94 -0.79 -0.15 -3.81
C12 0.36 -0.59 3.29 -1.70 -1.07 -3.68
O13 -0.72 -1.35 3.29 -1.66 -1.20 -2.31
C14 0.94 0.03 0.26 0.47 0.34 0.35
H15 3.05 2.49 2.07 3.17 2.61 1.87
H16 -2.63 -2.64 -1.24 2.71 1.73 4.08
H17 -0.78 0.18 -2.68 0.02 -0.54 3.62
H18 1.36 1.21 -1.31 -1.80 -1.97 2.52
H19 2.42 1.22 0.74 -2.16 -1.88 0.05
H20 1.98 2.27 -0.27 0.46 1.23 -2.43
H21 -0.44 -1.12 2.13 -0.55 0.32 -4.88
H22 0.20 0.52 0.37 -2.28 -1.77 -4.28
H23 0.44 0.32 -0.29 1.04 1.04 -0.22

Bond to hydrogen, length, relaxed length, force on H away from its neighbour:
O1–H15 0.89 0.96 4.44
O3–H16 1.08 0.96 -3.92
C5–H17 1.21 1.08 -2.77
C6–H18 1.16 1.08 -2.24
C7–H19 1.19 1.09 -2.78
C10–H20 1.01 1.07 2.85
C11–H21 1.19 1.06 -2.44
C12–H22 1.09 1.08 -0.64
C14–H23 1.07 1.07 0.60

# C=C[C@@H](Cl)N/C=C\CN

Energy above the relaxed shape: 1.46 eV

atom Fx Fy Fz x y z
C1 5.47 0.68 -0.38 1.66 -0.03 -2.38
C2 -5.66 1.02 3.22 0.47 -0.20 -2.76
C3 2.47 -1.18 -1.03 -0.73 0.06 -1.74
Cl4 -0.32 -0.51 0.13 -1.81 -1.42 -1.98
N5 -4.15 3.07 -0.48 -0.25 0.24 -0.45
C6 2.99 -1.51 -3.18 -1.23 0.76 0.52
C7 -2.72 1.29 3.99 -1.13 0.44 1.77
C8 -1.29 0.04 -1.00 -0.17 -0.45 2.51
N9 2.71 -6.01 1.19 1.12 -0.24 1.92
H10 -0.31 -0.24 0.14 2.48 -0.14 -3.09
H11 -0.53 -0.04 0.54 2.02 0.35 -1.45
H12 -0.30 -0.90 -2.71 0.07 -0.47 -3.65
H13 0.12 0.66 0.18 -1.42 0.81 -2.09
H14 1.56 -1.53 0.75 0.42 -0.33 -0.07
H15 -0.52 0.39 -0.26 -1.95 1.42 0.12
H16 1.28 -0.93 -0.56 -1.94 0.97 2.38
H17 0.71 0.92 0.49 -0.53 -1.50 2.32
H18 0.04 -0.34 0.10 -0.25 -0.18 3.57
H19 -2.25 2.10 -1.76 1.85 -0.95 2.44
H20 0.69 3.01 0.61 1.53 0.61 2.06

Bond to hydrogen, length, relaxed length, force on H away from its neighbour:
C1–H10 1.09 1.08 -0.30
C1–H11 1.07 1.08 0.28
C2–H12 1.01 1.08 2.74
C3–H13 1.08 1.09 0.32
N5–H14 0.96 1.02 2.30
C6–H15 1.06 1.09 0.70
C7–H16 1.14 1.08 -1.64
C8–H17 1.13 1.09 -1.17
C8–H18 1.10 1.10 0.01
N9–H19 1.14 1.01 -3.54
N9–H20 0.95 1.01 3.07

# COC(=O)[C@@H]1CC[C@@H]1c1ccccc1

Energy above the relaxed shape: 0.48 eV

atom Fx Fy Fz x y z
C1 0.14 -0.78 -0.87 -2.26 -0.78 -1.94
O2 -0.45 -0.21 0.89 -2.08 -0.09 -0.74
C3 0.92 1.10 -0.46 -1.30 0.97 -0.83
O4 -0.35 -0.20 0.77 -0.83 1.37 -1.88
C5 -1.65 -0.65 0.94 -1.03 1.57 0.53
C6 1.05 -1.32 -2.69 -0.40 2.97 0.54
C7 0.50 0.29 -0.41 0.99 2.26 0.64
C8 0.97 1.75 -0.19 0.25 0.97 1.17
C9 1.11 0.02 -3.32 0.74 -0.36 0.81
C10 -0.12 -1.90 1.53 0.57 -1.42 1.63
C11 0.22 -0.79 0.37 0.95 -2.72 1.29
C12 -0.40 -1.20 1.07 1.54 -2.98 0.06
C13 0.62 1.63 -1.62 1.71 -1.96 -0.82
C14 -0.41 1.15 -0.05 1.33 -0.66 -0.47
H15 0.21 -0.04 0.48 -2.96 -1.60 -1.80
H16 0.08 0.41 -0.43 -2.71 -0.14 -2.68
H17 -0.38 0.05 -0.07 -1.29 -1.15 -2.29
H18 0.36 0.11 -0.60 -1.91 1.42 1.18
H19 -0.53 0.96 1.63 -0.64 3.53 1.38
H20 0.13 -0.14 0.53 -0.58 3.54 -0.39
H21 -0.51 0.02 0.94 1.43 2.12 -0.38
H22 -0.28 -0.32 -0.16 1.74 2.73 1.29
H23 -0.29 -0.06 -0.05 0.21 1.06 2.26
H24 -0.31 0.03 0.41 0.17 -1.25 2.61
H25 0.10 0.80 -0.67 0.81 -3.54 2.03
H26 -0.12 0.22 0.09 1.86 -3.99 -0.19
H27 -0.46 0.04 1.00 2.17 -2.11 -1.83
H28 -0.14 -0.98 0.94 1.47 0.17 -1.22

Bond to hydrogen, length, relaxed length, force on H away from its neighbour:
C1–H15 1.09 1.08 -0.04
C1–H16 1.08 1.09 0.51
C1–H17 1.10 1.09 -0.33
C5–H18 1.10 1.09 -0.66
C6–H19 1.04 1.09 1.96
C6–H20 1.11 1.08 -0.54
C7–H21 1.12 1.08 -1.06
C7–H22 1.10 1.08 -0.42
C8–H23 1.09 1.09 -0.04
C10–H24 1.07 1.08 0.50
C11–H25 1.11 1.09 -1.05
C12–H26 1.09 1.08 -0.26
C13–H27 1.12 1.08 -1.10
C14–H28 1.13 1.08 -1.36

# NCSC[N+](=O)[O-]

Energy above the relaxed shape: 1.51 eV

atom Fx Fy Fz x y z
N1 -2.61 8.90 -7.41 -1.40 -0.45 1.48
C2 -2.08 1.68 0.58 -0.27 0.52 1.40
S3 0.12 0.08 -0.97 1.34 0.08 0.73
C4 -5.34 0.71 1.23 1.09 0.44 -1.02
N5 2.28 -2.36 -0.43 0.31 -0.69 -1.72
O6 0.42 0.01 -0.34 -0.90 -0.75 -1.60
O7 -2.40 2.49 1.31 1.07 -1.58 -2.28
H8 0.60 0.02 3.04 -1.68 -0.62 0.43
H9 3.13 -8.31 3.69 -1.10 -1.20 1.83
H10 0.50 -1.75 0.12 -0.64 1.51 0.94
H11 0.45 -0.38 0.17 -0.10 0.87 2.41
H12 3.04 0.55 -1.31 1.92 0.45 -1.60
H13 1.89 -1.65 0.32 0.35 1.35 -1.16

Bond to hydrogen, length, relaxed length, force on H away from its neighbour:
N1–H8 1.10 1.01 -3.06
N1–H9 0.88 1.00 9.61
C2–H10 1.15 1.09 -1.71
C2–H11 1.08 1.08 0.11
C4–H12 1.01 1.09 3.25
C4–H13 1.18 1.08 -2.49

# CO[C@H]1CC[C@@H](CCO)CC1

Energy above the relaxed shape: 10.52 eV

atom Fx Fy Fz x y z
C1 9.16 13.90 4.69 -3.48 -0.92 1.68
O2 -3.62 -4.67 -2.24 -2.14 -1.00 1.24
C3 -7.63 1.73 3.17 -1.07 -0.15 1.50
C4 4.29 9.09 11.59 0.02 -1.03 1.30
C5 5.94 -7.50 -3.73 1.09 0.10 1.11
C6 -2.40 7.52 1.96 1.16 0.37 -0.38
C7 -1.58 -2.52 -3.39 1.96 -0.47 -1.21
C8 -2.67 -5.74 3.83 1.79 -0.05 -2.83
O9 2.68 7.46 -0.38 2.22 1.14 -2.87
C10 2.82 7.81 -0.82 -0.43 0.47 -0.70
C11 15.14 -5.74 3.34 -1.25 1.02 0.56
H12 -6.91 -7.49 -1.91 -4.21 -1.46 1.62
H13 0.50 -2.68 0.06 -3.88 0.22 1.41
H14 -0.55 -1.11 -1.89 -3.35 -0.62 2.85
H15 2.27 -0.36 -2.19 -1.45 0.17 2.66
H16 0.23 -7.12 -5.81 0.13 -1.80 0.81
H17 -0.47 0.06 -2.70 0.25 -1.36 2.46
H18 -2.54 1.29 0.87 2.22 -0.48 1.14
H19 -0.66 2.52 2.54 1.29 0.93 1.63
H20 -1.35 -3.25 -0.90 1.64 1.60 -0.32
H21 1.99 0.87 -0.45 1.36 -1.47 -1.09
H22 -0.41 -0.43 0.05 3.03 -0.45 -0.97
H23 -0.04 -1.11 -0.83 2.42 -0.72 -3.36
H24 0.78 -0.60 -0.29 0.69 -0.10 -3.02
H25 -0.10 -0.18 -0.16 2.26 1.55 -3.73
H26 0.64 -2.05 1.92 -0.63 1.30 -1.59
H27 -2.05 -4.72 -1.61 -0.70 -0.39 -1.07
H28 -14.56 2.06 -5.85 -2.00 1.11 0.16
H29 1.13 2.97 1.13 -0.74 1.85 0.81

Bond to hydrogen, length, relaxed length, force on H away from its neighbour:
C1–H12 0.91 1.09 10.11
C1–H13 1.24 1.10 -2.64
C1–H14 1.21 1.10 -2.15
C3–H15 1.26 1.10 -2.79
C4–H16 0.92 1.09 9.09
C4–H17 1.23 1.09 -2.66
C5–H18 1.27 1.08 -2.83
C5–H19 1.00 1.10 3.28
C6–H20 1.32 1.09 -3.56
C7–H21 1.17 1.09 -1.81
C7–H22 1.10 1.09 -0.40
C8–H23 1.06 1.09 1.09
C8–H24 1.12 1.09 -0.69
O9–H25 0.95 0.96 0.06
C10–H26 1.23 1.09 -2.87
C10–H27 0.97 1.09 5.35
C11–H28 0.85 1.10 15.73
C11–H29 1.01 1.09 3.30

# C=C(C)[C@@H]1C(=O)NC(=O)[C@@H]1C#N

Energy above the relaxed shape: 0.52 eV

atom Fx Fy Fz x y z
C1 -1.30 0.66 -0.73 0.18 -1.93 -1.58
C2 -0.15 -0.22 -1.76 0.37 -0.96 -0.67
C3 -0.40 0.12 2.12 1.41 -1.07 0.34
C4 -1.23 -2.13 1.94 -0.44 0.34 -0.80
C5 1.71 1.54 0.59 0.44 1.50 -0.82
O6 0.12 0.25 -0.53 1.20 1.80 -1.69
N7 -2.85 -3.14 -0.31 0.40 2.16 0.43
C8 -0.08 1.80 2.90 -0.56 1.58 1.28
O9 0.70 -0.92 -3.17 -0.77 1.91 2.46
C10 1.74 -0.60 -0.09 -1.36 0.56 0.48
C11 0.72 3.97 -2.73 -1.65 -0.65 1.29
N12 -0.91 -3.28 2.14 -1.94 -1.56 1.88
H13 0.23 -0.10 0.26 0.72 -2.86 -1.58
H14 0.73 -0.01 0.75 -0.60 -1.84 -2.37
H15 0.29 -0.13 -0.67 0.99 -0.95 1.37
H16 0.11 -0.37 -0.13 1.88 -2.04 0.33
H17 0.44 0.54 -0.30 2.18 -0.33 0.28
H18 -0.36 0.01 -0.78 -1.04 0.29 -1.68
H19 1.41 1.81 0.53 0.93 2.92 0.69
H20 -0.92 0.18 -0.04 -2.24 1.05 0.16

Bond to hydrogen, length, relaxed length, force on H away from its neighbour:
C1–H13 1.08 1.08 0.20
C1–H14 1.11 1.08 -1.04
C3–H15 1.12 1.09 -0.74
C3–H16 1.08 1.09 0.38
C3–H17 1.07 1.10 0.71
C4–H18 1.07 1.09 0.85
N7–H19 0.96 1.01 2.35
C10–H20 1.06 1.09 0.86